# Conformers, computed (gas phase, atoms numbered as in the SMILES, hydrogens last, ±0.004 eV)

## CC(=O)NC[P@@H]CN

conformer: shape | relative energy (eV)
1: C1-C2-N4-C5 178°; C2-N4-C5-P6 -137°; N4-C5-P6-C7 -53°; C5-P6-C7-N8 58°; P6-C7-N8-H18 65°; hydrogen bond N4-H···N8 2.09 Å | 0.000
2: C1-C2-N4-C5 -178°; C2-N4-C5-P6 129°; N4-C5-P6-C7 70°; C5-P6-C7-N8 -76°; P6-C7-N8-H18 -180°; hydrogen bond N4-H···N8 2.22 Å | 0.039
3: C1-C2-N4-C5 177°; C2-N4-C5-P6 -95°; N4-C5-P6-C7 86°; C5-P6-C7-N8 172°; P6-C7-N8-H18 -60° | 0.137
4: C1-C2-N4-C5 8°; C2-N4-C5-P6 -162°; N4-C5-P6-C7 -52°; C5-P6-C7-N8 60°; P6-C7-N8-H18 -176°; hydrogen bond N4-H···N8 2.07 Å | 0.162
5: C1-C2-N4-C5 -175°; C2-N4-C5-P6 -167°; N4-C5-P6-C7 85°; C5-P6-C7-N8 -73°; P6-C7-N8-H18 -171° | 0.177

## CC(=O)NC[P@@H]Cl

1: C1-C2-N4-C5 174°; C2-N4-C5-P6 -83°; N4-C5-P6-Cl7 -52° | 0.000
2: C1-C2-N4-C5 175°; C2-N4-C5-P6 -82°; N4-C5-P6-Cl7 -52° | 0.008
3: C1-C2-N4-C5 -176°; C2-N4-C5-P6 95°; N4-C5-P6-Cl7 73° | 0.059
4: C1-C2-N4-C5 179°; C2-N4-C5-P6 89°; N4-C5-P6-Cl7 -172° | 0.079

## CC(=O)NC[P@@H]c1ccc(C#N)cc1

1: C1-C2-N4-C5 -173°; C2-N4-C5-P6 112°; N4-C5-P6-C7 -42°; C5-P6-C7-C8 133° | 0.000
2: C1-C2-N4-C5 175°; C2-N4-C5-P6 -76°; N4-C5-P6-C7 -43°; C5-P6-C7-C8 -91° | 0.000
3: C1-C2-N4-C5 -178°; C2-N4-C5-P6 85°; N4-C5-P6-C7 -154°; C5-P6-C7-C8 66° | 0.048

## CC(=O)NC[P@@H]c1ccc(N)cc1

1: C1-C2-N4-C5 174°; C2-N4-C5-P6 -83°; N4-C5-P6-C7 -44°; C5-P6-C7-C8 85°; C9-C10-N11-H23 158° | 0.000
2: C1-C2-N4-C5 172°; C2-N4-C5-P6 -84°; N4-C5-P6-C7 -45°; C5-P6-C7-C8 -95°; C9-C10-N11-H23 158° | 0.007
3: C1-C2-N4-C5 173°; C2-N4-C5-P6 -85°; N4-C5-P6-C7 -44°; C5-P6-C7-C8 -95°; C9-C10-N11-H23 157° | 0.010
4: C1-C2-N4-C5 -176°; C2-N4-C5-P6 110°; N4-C5-P6-C7 66°; C5-P6-C7-C8 70°; C9-C10-N11-H23 25° | 0.064